Bonds broken and formed (calculated, gas phase, 298.15 K, bond dissociation enthalpies in kcal/mol, ±0.6 kcal/mol):

CC(=O)OCNC(=O)c1cccc(Cl)c1 + Cl -> Clc1cccc(Cl)c1 + CC(=O)OCNC=O; broken C-C in CC(=O)OCNC(=O)c1cccc(Cl)c1 101.6, Cl-H in Cl 103.0; formed C-Cl in Clc1cccc(Cl)c1 96.4, C-H in CC(=O)OCNC=O 94.7; ΔH 204.6 - 191.1 = 13.5 kcal/mol

O=Cc1cc2ccc([N+](=O)[O-])cc2o1 + OO -> O=[N+]([O-])c1ccc2cc(O)oc2c1 + O=CO; broken C-C in O=Cc1cc2ccc([N+](=O)[O-])cc2o1 104.4, O-O in OO 50.1; formed C-O in O=[N+]([O-])c1ccc2cc(O)oc2c1 120.6, C-O in O=CO 109.2; ΔH 154.5 - 229.8 = -75.3 kcal/mol

COC(=O)c1ccc(C(C)=O)o1 + Br -> COC(=O)c1ccc(Br)o1 + CC=O; broken C-C in COC(=O)c1ccc(C(C)=O)o1 106.0, Br-H in Br 87.2; formed C-Br in COC(=O)c1ccc(Br)o1 85.7, C-H in CC=O 89.1; ΔH 193.2 - 174.8 = 18.4 kcal/mol